Calculated reaction thermochemistry (isolated molecules, 298.15 K, from a machine-learned potential, ±3 kJ/mol)

| reaction | type | heat of reaction (kJ/mol) | Gibbs energy of reaction (kJ/mol) |
| --- | --- | --- | --- |
| CCS(C)(=O)=O + COCN(C)C=O -> COCN(C)C(=O)CS(C)(=O)=O + C (methane) | reverse of the exchange of groups with methane | -23 | -10 |
| COCN(C)C(=O)CS(=O)(=O)CCl + Cl (hydrogen chloride) -> COCN(C)C(=O)CS(C)(=O)=O + ClCl (chlorine) | reverse of the chlorination of a saturated carbon | 93 | 89 |
| COCN(C)C(=O)C(Cl)S(C)(=O)=O + Cl (hydrogen chloride) -> COCN(C)C(=O)CS(C)(=O)=O + ClCl (chlorine) | reverse of the chlorination of a saturated carbon | 94 | 90 |
| CNCOC + CS(=O)(=O)CC(=O)O -> COCN(C)C(=O)CS(C)(=O)=O + O (water) | reverse of the hydrolysis of the C(=O)-N bond | -36 | -29 |